Calculated geometry and vibrations of C#CC[C@H](C=C)C[C@H](C=C)CCl, C11H15Cl (isolated molecules, Å, at the energy minimum)

Frequencies (harmonic, cm-1): 22, 53, 60, 71, 79, 102, 133, 150, 207, 255, 280, 300, 315, 344, 353, 417, 464, 500, 612, 644, 656, 691, 727, 765, 818, 848, 873, 914, 940, 941, 944, 970, 1014, 1028, 1037, 1051, 1095, 1109, 1139, 1146, 1219, 1250, 1258, 1274, 1302, 1306, 1324, 1326, 1358, 1360, 1376, 1396, 1464, 1467, 1480, 1486, 1492, 1693, 1697, 2174, 3016, 3038, 3048, 3058, 3076, 3082, 3089, 3130, 3138, 3146, 3148, 3149, 3233, 3237, 3462
Zero-point energy: 597 kJ/mol
Entropy at 298.15 K (vibrations below 60 cm^-1 counted as 60): 504.3 J/(mol K)
Rotational constants (GHz): 1.185, 0.425, 0.359

27
C#CC[C@H](C=C)C[C@H](C=C)CCl
C -3.1045 -1.1986 2.0733
C -2.6909 -0.1761 1.5868
C -2.1720 1.0505 0.9829
C -1.0223 0.7994 -0.0128
C -1.4843 -0.0469 -1.1597
C -1.5100 0.3570 -2.4286
C 0.1687 0.1628 0.7110
C 1.3895 -0.1416 -0.1687
C 2.4246 -0.8595 0.6430
C 2.8427 -2.0992 0.4010
C 1.9442 1.1488 -0.7536
Cl 3.3138 0.8477 -1.8592
H -3.4755 -2.0934 2.5075
H -1.8196 1.7130 1.7759
H -2.9855 1.5632 0.4685
H -0.7388 1.7799 -0.4028
H -1.8146 -1.0496 -0.9065
H -1.8542 -0.2920 -3.2207
H -1.1862 1.3517 -2.7090
H -0.1622 -0.7744 1.1633
H 0.4728 0.8149 1.5366
H 1.0820 -0.7843 -0.9962
H 2.8340 -0.3113 1.4872
H 3.5810 -2.5778 1.0278
H 2.4574 -2.6641 -0.4378
H 1.1969 1.6730 -1.3407
H 2.3129 1.8069 0.0314